# Reaction thermochemistry, calculated (isolated molecules, 298.15 K, ±3 kJ/mol)

reaction	type	heat of reaction (kJ/mol)	Gibbs energy of reaction (kJ/mol)	log10 K
O=C(O)N1CCC(F)CC1 + methanol, CO = COC(=O)N1CCC(F)CC1 + water, O	esterification with methanol	-17	-12	2.1
O=C(O)N1CCC(F)CC1 + methylamine, CN = CNC(=O)N1CCC(F)CC1 + water, O	condensation of the acid with methylamine	-13	-8	1.4